## Geometry of C#CCC=C=Cc1ccc(C(F)(F)F)cc1, C13H9F3 (calculated, isolated molecules, Å, at the energy minimum)

Rotational constants (GHz): 1.104, 0.203, 0.179

25
C#CCC=C=Cc1ccc(C(F)(F)F)cc1 C13H9F3
C -4.4957 -2.0631 -0.7002
C -3.6083 -2.4880 -0.0045
C -2.5078 -3.0001 0.8125
C -1.2042 -2.9923 0.0468
C -0.1571 -2.3108 0.4247
C 0.8762 -1.5903 0.7971
C 1.1073 -0.1987 0.3824
C 2.2679 0.4543 0.7952
C 2.5189 1.7684 0.4178
C 1.6035 2.4382 -0.3807
C 1.8313 3.8659 -0.7723
F 1.0736 4.7051 -0.0494
F 1.5214 4.0836 -2.0569
F 3.1018 4.2423 -0.5999
C 0.4361 1.7997 -0.7985
C 0.1911 0.4922 -0.4194
H -5.2829 -1.6892 -1.3065
H -2.4062 -2.3982 1.7144
H -2.7420 -4.0195 1.1239
H -1.1641 -3.5780 -0.8647
H 1.6185 -2.0371 1.4493
H 2.9828 -0.0701 1.4150
H 3.4230 2.2642 0.7379
H -0.2725 2.3276 -1.4206
H -0.7128 -0.0061 -0.7431